Heats of reaction, computed (isolated molecules, 298.15 K, ±0.03 eV):

| reaction | type | reaction enthalpy (eV) | ΔG (eV) |
| --- | --- | --- | --- |
| OCCc1cc(-c2ccco2)on1 + ClCl → OCCc1noc(-c2ccco2)c1Cl + Cl | chlorination of the aromatic ring | -1.065 | -1.040 |